Electron affinities of radicals (calculated, gas phase, 298.15 K, ±0.4 kcal/mol)

radical,anion,electron affinity (kcal/mol)
[CH2]C(=O)C=CCS,[CH2-]C(=O)C=CCS,50.1
CC(=O)C=CC[S],CC(=O)C=CC[S-],59.1
[CH2]C(=O)C=CC[N+](=O)[O-],[CH2-]C(=O)C=CC[N+](=O)[O-],57.7
[CH2]C(=O)CC=CBr,[CH2-]C(=O)CC=CBr,49.3
CC(=O)[CH]C=CBr,CC(=O)[CH-]C=CBr,49.4